Reaction enthalpies from bond strengths (calculated, isolated molecules, 298.15 K, bond dissociation enthalpies in kJ/mol, machine-learned potential, ±2 kJ/mol):

CC(=O)Nc1ccncc1C(=O)O + hydrogen chloride (Cl) -> O=C(CCl)Nc1ccncc1C(=O)O + hydrogen ([H][H]); broken C-H in CC(=O)Nc1ccncc1C(=O)O 409.3, Cl-H in hydrogen chloride (Cl) 431.1; formed C-Cl in O=C(CCl)Nc1ccncc1C(=O)O 325.1, H-H in hydrogen ([H][H]) 435.4; ΔH 840.4 - 760.5 = 79.9 kJ/mol